## Conformers, calculated (isolated molecules, atoms numbered as in the SMILES, hydrogens last, from a machine-learned potential, ±0.1 kcal/mol)

### CC(=O)C/C=N/C(=O)COC(C)=O

conformer: shape | relative energy (kcal/mol)
1: C1-C2-C4-C5 87°; C2-C4-C5-N6 -13°; C5-N6-C7-O8 66°; N6-C7-C9-O10 13°; C7-C9-O10-C11 68° | 0.00
2: C1-C2-C4-C5 -176°; C2-C4-C5-N6 122°; C5-N6-C7-O8 -59°; N6-C7-C9-O10 -177°; C7-C9-O10-C11 71° | 0.89
3: C1-C2-C4-C5 77°; C2-C4-C5-N6 0°; C5-N6-C7-O8 58°; N6-C7-C9-O10 167°; C7-C9-O10-C11 -67° | 0.91
4: C1-C2-C4-C5 -81°; C2-C4-C5-N6 108°; C5-N6-C7-O8 59°; N6-C7-C9-O10 167°; C7-C9-O10-C11 -66° | 0.94
5: C1-C2-C4-C5 -175°; C2-C4-C5-N6 121°; C5-N6-C7-O8 -48°; N6-C7-C9-O10 -179°; C7-C9-O10-C11 -76° | 1.23

### C#CN(C#C)C(=O)O

1: C2-N3-C6-O7 0°; N3-C6-O8-H11 -180° | 0.00
2: C2-N3-C6-O7 0°; N3-C6-O8-H11 0° | 1.98